Computed electron affinities of radicals (gas phase, 298.15 K, from a machine-learned potential, ±0.5 kcal/mol):

| radical | anion | electron affinity (kcal/mol) |
| --- | --- | --- |
| N#C[CH]Cc1ccc(N)cc1 | N#C[CH-]Cc1ccc(N)cc1 | 34.7 |
| COC[C](C)C(=O)O | COC[C-](C)C(=O)O | 42.7 |
| N#CCCc1ccc([NH])cc1 | N#CCCc1ccc([NH-])cc1 | 45.0 |
| CN([CH]C#N)N=O | CN([CH-]C#N)N=O | 48.5 |
| COCC(C)C([O])=O | COCC(C)C(=O)[O-] | 79.9 |